Reaction thermochemistry, computed (gas phase, 298.15 K, from a machine-learned potential, ±0.02 eV)

reaction	heat of reaction (eV)	ΔG (eV)	log10 K
C=C(C)C(O)S -> C=C(C)C(=O)S + hydrogen ([H][H])	0.351	-0.023	0.4
C=C(C)C(O)S + water (O) -> CC(CO)C(O)S	-0.358	0.147	-2.5
CC(=O)NC(O)S + chlorine (ClCl) -> O=C(CCl)NC(O)S + hydrogen chloride (Cl)	-1.112	-1.052	17.8
CC(=O)NC(O)S + chlorine (ClCl) -> CC(=O)NC(O)(S)Cl + hydrogen chloride (Cl)	-1.310	-1.258	21.3
CC(C)C(O)S + chlorine (ClCl) -> CC(C)(Cl)C(O)S + hydrogen chloride (Cl)	-1.400	-1.366	23.1
CC(C)C(O)S + methane (C) -> ethane (CC) + CCC(O)S	0.172	0.119	-2.0